**Acidities of O=C(NCCO)c1cccc(Br)c1 (computed, isolated molecules, 298.15 K, from a machine-learned potential, ±0.02 eV)**

ion formed: atom, deprotonation enthalpy (eV)
O=C([N-]CCO)c1cccc(Br)c1: N, 14.718